**Bond dissociation enthalpy by substituent, calculated (gas phase, 298.15 K, from a machine-learned potential, ±2 kJ/mol)**

substituent	molecule	product	bond dissociation enthalpy (kJ/mol)
acetyl	C#CCNS(=O)(=O)CC(C)=O	C#CCN[S](=O)=O + [CH2]C(C)=O	286
carbamoyl	C#CCNS(=O)(=O)CC(N)=O	C#CCN[S](=O)=O + [CH2]C(N)=O	298
ethyl	C#CCNS(=O)(=O)CCC	C#CCN[S](=O)=O + [CH2]CC	317
formyl	C#CCNS(=O)(=O)CC=O	C#CCN[S](=O)=O + [CH2]C=O	271
acetoxy	C#CCNS(=O)(=O)COC(C)=O	C#CCN[S](=O)=O + [CH2]OC(C)=O	297
vinyl	C#CCNS(=O)(=O)CC=C	C#CCN[S](=O)=O + [CH2]C=C	255
methylsulfonyl	C#CCNS(=O)(=O)CS(C)(=O)=O	C#CCN[S](=O)=O + [CH2]S(C)(=O)=O	310
cyclopropyl	C#CCNS(=O)(=O)CC1CC1	C#CCN[S](=O)=O + [CH2]C1CC1	301
chloro	C#CCNS(=O)(=O)CCl	C#CCN[S](=O)=O + [CH2]Cl	289
methylthio	C#CCNS(=O)(=O)CSC	C#CCN[S](=O)=O + [CH2]SC	286
methoxy	C#CCNS(=O)(=O)COC	C#CCN[S](=O)=O + [CH2]OC	292
cyano	C#CCNS(=O)(=O)CC#N	C#CCN[S](=O)=O + [CH2]C#N	265
mercapto	C#CCNS(=O)(=O)CS	C#CCN[S](=O)=O + [CH2]S	288
dimethylamino	C#CCNS(=O)(=O)CN(C)C	C#CCN[S](=O)=O + [CH2]N(C)C	273
hydroxy	C#CCNS(=O)(=O)CO	C#CCN[S](=O)=O + [CH2]O	293
tert-butyl	C#CCNS(=O)(=O)CC(C)(C)C	C#CCN[S](=O)=O + [CH2]C(C)(C)C	311
benzyl	C#CCNS(=O)(=O)CCc1ccccc1	C#CCN[S](=O)=O + [CH2]Cc1ccccc1	318
isopropyl	C#CCNS(=O)(=O)CC(C)C	C#CCN[S](=O)=O + [CH2]C(C)C	312
fluoro	C#CCNS(=O)(=O)CF	C#CCN[S](=O)=O + [CH2]F	296
nitro	C#CCNS(=O)(=O)C[N+](=O)[O-]	C#CCN[S](=O)=O + [CH2][N+](=O)[O-]	285